Heats of reaction (calculated, isolated molecules, 298.15 K, ±3 kJ/mol)

reaction,heat of reaction (kJ/mol),ΔG (kJ/mol)
CC(=O)CC#CCO + CN (methylamine) -> CN=C(C)CC#CCO + O (water),-2.9,1.3
CC(=O)CC#CCO + ClCl (chlorine) -> CC(=O)C(Cl)C#CCO + Cl (hydrogen chloride),-103.1,-101.9
CC(=O)CC#CCO + O (water) -> CC(O)(O)CC#CCO,-31.1,20.0
CC(=O)CC#CCO + [H][H] (hydrogen) -> CC(=O)CC=CCO,-175.4,-131.8
CC(=O)CC#CCS(C)(=O)=O + C (methane) -> CC (ethane) + CS(=O)(=O)CC#CCC=O,43.5,41.7
CC(=O)CC#CCS(C)(=O)=O + C#N (hydrogen cyanide) -> CC(O)(C#N)CC#CCS(C)(=O)=O,-50.6,0.4
CC(=O)CC#CCS(C)(=O)=O + CN (methylamine) -> CN=C(C)CC#CCS(C)(=O)=O + O (water),-3.5,2.6
CC(=O)CC#CCS(C)(=O)=O + [H][H] (hydrogen) -> CC(O)CC#CCS(C)(=O)=O,-73.2,-31.1
CC(=O)CC#CCc1ccc(N)cc1 + C#N (hydrogen cyanide) -> CC(O)(C#N)CC#CCc1ccc(N)cc1,-57.4,-6.5
CC(=O)CC#CCc1ccc(N)cc1 + ClCl (chlorine) -> CC(=O)CC#CCc1ccc(N)cc1Cl + Cl (hydrogen chloride),-125.7,-122.2
CC(=O)CC#CCc1ccc(N)cc1 + ClCl (chlorine) -> CC(=O)C(Cl)C#CCc1ccc(N)cc1 + Cl (hydrogen chloride),-105.8,-103.5
CC(=O)CC#CCc1ccc(N)cc1 + C (methane) -> CC#CCc1ccc(N)cc1 + CC(C)=O (acetone),6.5,-8.0
CC(=O)CC#CF + NO (hydroxylamine) -> CC(CC#CF)=NO + O (water),-46.4,-41.0
CC(=O)CC#CF + ClCl (chlorine) -> O=C(CCl)CC#CF + Cl (hydrogen chloride),-102.3,-99.4
CC(=O)CC#CF + O (water) -> CC(O)(O)CC#CF,-30.0,20.6
CC(=O)CC#CF + [H][H] (hydrogen) -> CC(O)CC#CF,-68.3,-29.5
CC(=O)CC#CS + C#N (hydrogen cyanide) -> CC(O)(C#N)CC#CS,-51.6,-1.1
CC(=O)CC#CS + O (water) -> CC(O)(O)CC#CS,-30.7,21.0
CC(=O)CC#CS + CO (methanol) -> COC(C)(O)CC#CS,-44.9,13.0
CC(=O)CC#CS + ClCl (chlorine) -> O=C(CCl)CC#CS + Cl (hydrogen chloride),-103.0,-99.1
CC(=O)CCC#CC(N)=O + NO (hydroxylamine) -> CC(CCC#CC(N)=O)=NO + O (water),-45.1,-31.0
CC(=O)CCC#CC(N)=O + CO (methanol) -> COC(C)(O)CCC#CC(N)=O,-39.1,23.9
CC(=O)CCC#CC(N)=O + C (methane) -> CC#CCCC(C)=O + NC=O (formamide),18.4,9.4
CC(=O)CCC#CC(N)=O + ClCl (chlorine) -> CC(=O)C(Cl)CC#CC(N)=O + Cl (hydrogen chloride),-112.3,-104.7
CC(=O)CCC#CCC(=O)O + CN (methylamine) -> CNC(=O)CC#CCCC(C)=O + O (water),-48.5,-44.7
CC(=O)CCC#CCC(=O)O + ClCl (chlorine) -> O=C(O)CC#CCCC(=O)CCl + Cl (hydrogen chloride),-105.4,-101.5
CC(=O)CCC#CCC(=O)O + C#N (hydrogen cyanide) -> CC(O)(C#N)CCC#CCC(=O)O,-41.6,10.0
CC(=O)CCC#CCC(=O)O + C (methane) -> CC#CCC(=O)O + CCC(C)=O (2-butanone),12.0,-4.2
CC(=O)NC#CCC(N)=O + C (methane) -> CC (ethane) + NC(=O)CC#CNC=O,40.6,39.6
CC(=O)NC#CCC(N)=O + O (water) -> CC(=O)O (acetic acid) + NC#CCC(N)=O,8.9,-0.1
CC(=O)NC#CCC(N)=O + ClCl (chlorine) -> CC(=O)NC#CC(Cl)C(N)=O + Cl (hydrogen chloride),-94.5,-92.2
CC(=O)NC#CCC(N)=O + [H][H] (hydrogen) -> CC(=O)NC=CCC(N)=O,-203.8,-164.3
CC(=O)NC#CCCN + O (water) -> CC(=O)O (acetic acid) + NC#CCCN,8.7,-0.1
CC(=O)NC#CCCN + C (methane) -> C#CNC(C)=O (acetamidoacetylene) + CCCN,30.5,23.3
CC(=O)NC#CCCN + ClCl (chlorine) -> CC(=O)NC#CCC(N)Cl + Cl (hydrogen chloride),-145.6,-142.3
CC(=O)NC#CCCN + [H][H] (hydrogen) -> CC(=O)NC=CCCN,-203.9,-163.0
CC(=O)NC#CCc1ccco1 + O[N+](=O)[O-] (nitric acid) -> CC(=O)NC#CCc1occc1[N+](=O)[O-] + O (water),-118.9,-110.8
CC(=O)NC#CCc1ccco1 + ClCl (chlorine) -> CC(=O)NC#CCc1cc(Cl)co1 + Cl (hydrogen chloride),-108.5,-105.7
CC(=O)NC#CCc1ccco1 + ClCl (chlorine) -> O=C(CCl)NC#CCc1ccco1 + Cl (hydrogen chloride),-106.6,-102.8
CC(=O)NC#CCc1ccco1 + O (water) -> CC(=O)O (acetic acid) + NC#CCc1ccco1,9.0,-1.8
CC(=O)NCC#CCO + ClCl (chlorine) -> O=C(CCl)NCC#CCO + Cl (hydrogen chloride),-111.7,-106.5
CC(=O)NCC#CCO + C (methane) -> CC#CCNC(C)=O + CO (methanol),10.0,0.7
CC(=O)NCC#CCO + ClCl (chlorine) -> CC(=O)NC(Cl)C#CCO + Cl (hydrogen chloride),-112.2,-109.0
CC(=O)NCC#CCO + O (water) -> CC(=O)O (acetic acid) + NCC#CCO,18.7,14.5
CC(=O)OC#CCc1ccncc1 + ClCl (chlorine) -> CC(=O)OC#CCc1ccncc1Cl + Cl (hydrogen chloride),-124.3,-120.7
CC(=O)OC#CCc1ccncc1 + [H][H] (hydrogen) -> CC(=O)OC=CCc1ccncc1,-223.2,-184.0
CC(=O)OC#CCc1ccncc1 + ClCl (chlorine) -> CC(=O)OC#CC(Cl)c1ccncc1 + Cl (hydrogen chloride),-106.7,-104.2
CC(=O)OC#CCc1ccncc1 + O[N+](=O)[O-] (nitric acid) -> CC(=O)OC#CCc1ccncc1[N+](=O)[O-] + O (water),-113.6,-105.7